**Proton affinities (computed, gas phase, 298.15 K, from a machine-learned potential, ±2 kJ/mol)**

CC(=O)OCC(N)CN

ion formed,atom,proton affinity (kJ/mol)
CC(=O)OCC(N)C[NH3+],N,980.9
CC(=O)OCC([NH3+])CN,N,976.8

CC(C)(C)CC(N)CS

ion formed,atom,proton affinity (kJ/mol)
CC(C)(C)CC([NH3+])CS,N,946.6

CC(C)CC(N)CBr

ion formed,atom,proton affinity (kJ/mol)
CC(C)CC([NH3+])CBr,N,924.1